# Electron affinities of radicals, computed (isolated molecules, 298.15 K, ±0.5 kcal/mol)

radical	anion	electron affinity (kcal/mol)
[CH2]S(=O)(=O)N1CCN(C(N)=O)CC1	[CH2-]S(=O)(=O)N1CCN(C(N)=O)CC1	56.6
CS(=O)(=O)N1CCN(C([NH])=O)CC1	CS(=O)(=O)N1CCN(C([NH-])=O)CC1	71.8
O=C([CH]C(=O)c1ccccc1)Oc1ccccc1	O=C([CH-]C(=O)c1ccccc1)Oc1ccccc1	73.1
[NH]c1ccc(C(N)CCO)cc1	[NH-]c1ccc(C(N)CCO)cc1	43.7
[NH]C(CCO)c1ccc(N)cc1	[NH-]C(CCO)c1ccc(N)cc1	39.8
Nc1ccc(C(N)CC[O])cc1	Nc1ccc(C(N)CC[O-])cc1	52.4
COC(=O)O[CH]C(=O)O	COC(=O)O[CH-]C(=O)O	43.8
COC(=O)OCC([O])=O	COC(=O)OCC(=O)[O-]	89.7